Computed bond dissociation enthalpy by substituent (gas phase, 298.15 K, ±0.03 eV)

substituent	molecule	product	bond dissociation enthalpy (eV)
cyano	N#CC(Cc1ccccc1)c1ccccc1	N#CC(Cc1ccccc1)c1c[c]ccc1 + [H]	4.897
bromo	BrC(Cc1ccccc1)c1ccccc1	BrC(Cc1ccccc1)c1c[c]ccc1 + [H]	4.888
propynyl	CC#CC(Cc1ccccc1)c1ccccc1	CC#CC(Cc1ccccc1)c1c[c]ccc1 + [H]	4.884
methylsulfonyl	CS(=O)(=O)C(Cc1ccccc1)c1ccccc1	CS(=O)(=O)C(Cc1ccccc1)c1c[c]ccc1 + [H]	4.894
cyanomethyl	N#CCC(Cc1ccccc1)c1ccccc1	N#CCC(Cc1ccccc1)c1c[c]ccc1 + [H]	4.889

substituent	molecule	product	bond dissociation enthalpy (eV)
methoxycarbonyl	COC(=O)N1CCN(C(N)=O)CC1	COC(=O)N1[CH]CN(C(N)=O)CC1 + [H]	4.096
carboxy	NC(=O)N1CCN(C(=O)O)CC1	NC(=O)N1C[CH]N(C(=O)O)CC1 + [H]	4.112
methylsulfonyl	CS(=O)(=O)N1CCN(C(N)=O)CC1	CS(=O)(=O)N1[CH]CN(C(N)=O)CC1 + [H]	4.179
hydroxymethyl	NC(=O)N1CCN(CO)CC1	NC(=O)N1C[CH]N(CO)CC1 + [H]	4.129
benzyl	NC(=O)N1CCN(Cc2ccccc2)CC1	NC(=O)N1C[CH]N(Cc2ccccc2)CC1 + [H]	4.049

substituent	molecule	product	bond dissociation enthalpy (eV)
4-pyridyl	NC(=O)COC(=S)Cc1ccncc1	[CH2]C(N)=O + [O]C(=S)Cc1ccncc1	2.668
carbamoyl	NC(=O)COC(=S)CC(N)=O	[CH2]C(N)=O + NC(=O)CC([O])=S	2.710
4-aminophenyl	NC(=O)COC(=S)Cc1ccc(N)cc1	[CH2]C(N)=O + Nc1ccc(CC([O])=S)cc1	2.600
bromo	NC(=O)COC(=S)CBr	[CH2]C(N)=O + [O]C(=S)CBr	2.593
H	CC(=S)OCC(N)=O	CC([O])=S + [CH2]C(N)=O	2.588